Computed electron affinities of radicals (isolated molecules, 298.15 K, ±2 kJ/mol):

radical	anion	electron affinity (kJ/mol)
COC(C)(O)c1ccc([NH])cc1	COC(C)(O)c1ccc([NH-])cc1	176.1
COC(C)([O])c1ccc(N)cc1	COC(C)([O-])c1ccc(N)cc1	251.1
CC(C)(C)CC(=O)CP([O])(=O)O	CC(C)(C)CC(=O)CP(=O)([O-])O	432.8